Computed enthalpies of isomers (isolated molecules, 298.15 K):

C7H11BO3 (±0.2 kcal/mol)

isomer,ΔH relative to the lowest isomer listed (kcal/mol)
CC(=O)/C=C/[C@H]1C[C@@H]1B(O)O,0.0
CC(=O)/C=C/[C@H]1C[C@H]1B(O)O,0.6
CC(=O)/C=C\[C@H]1C[C@@H]1B(O)O,2.1
CC(=O)/C=C\[C@H]1C[C@H]1B(O)O,2.6

C13H18N6O5 (±0.3 kcal/mol)

isomer,ΔH relative to the lowest isomer listed (kcal/mol)
C[C@H](Oc1nn[nH]c1Oc1cccc(O)c1NN)O[C@H](C)C(N)=O,0.0
C[C@H](Oc1nn[nH]c1Oc1cccc(O)c1NN)O[C@@H](C)C(N)=O,0.1

C7H8O2 (±0.19 kcal/mol)

isomer,ΔH relative to the lowest isomer listed (kcal/mol)
C#CC/C(O)=C/C(C)=O,0.0
C#CC/C(O)=C\C(C)=O,8.6

C8H17ClN2O (±0.5 kcal/mol)

isomer,ΔH relative to the lowest isomer listed (kcal/mol)
CC(C)(C)CNC(=O)[C@H](N)CCl,0.0
C[C@H]1CNC[C@H](Cl)[C@@H]1[C@@H](N)CO,22.5
CN(C)[C@H]1CO[C@H](CN)[C@@H](Cl)C1,36.5
CN[C@]1(Cl)CCNC[C@H](OC)C1,38.1
CC(C)(C)[C@]1(Cl)CCO[C@H]1NN,42.6